**Calculated electron affinities of radicals (isolated molecules, 298.15 K, from a machine-learned potential, ±0.4 kcal/mol)**

radical: anion; electron affinity (kcal/mol)
Cc1cscc1[NH]: Cc1cscc1[NH-]; 32.1
Cc1cscc1[O]: Cc1cscc1[O-]; 45.4